## Electron affinities of radicals, computed (isolated molecules, 298.15 K, machine-learned potential, ±0.5 kcal/mol)

radical: anion; electron affinity (kcal/mol)
- [O]C(=O)c1cnccc1C=O: O=Cc1ccncc1C(=O)[O-]; 97.2